Computed bond dissociation enthalpy by substituent (gas phase, 298.15 K, from a machine-learned potential, ±0.5 kcal/mol)

substituent,molecule,product,bond dissociation enthalpy (kcal/mol)
bromo,CC(=O)OCS(=O)(=O)NCBr,CC(=O)OC[S](=O)=O + [NH]CBr,74.3
aminomethyl,CC(=O)OCS(=O)(=O)NCCN,CC(=O)OC[S](=O)=O + [NH]CCN,74.6
methyl,CCNS(=O)(=O)COC(C)=O,CC[NH] + CC(=O)OC[S](=O)=O,75.2
tert-butyl,CC(=O)OCS(=O)(=O)NCC(C)(C)C,CC(=O)OC[S](=O)=O + CC(C)(C)C[NH],75.4
cyano,CC(=O)OCS(=O)(=O)NCC#N,CC(=O)OC[S](=O)=O + N#CC[NH],75.6
formyl,CC(=O)OCS(=O)(=O)NCC=O,CC(=O)OC[S](=O)=O + [NH]CC=O,76.6
acetyl,CC(=O)CNS(=O)(=O)COC(C)=O,CC(=O)C[NH] + CC(=O)OC[S](=O)=O,77.9
acetamido,CC(=O)NCNS(=O)(=O)COC(C)=O,CC(=O)NC[NH] + CC(=O)OC[S](=O)=O,78.9